# Isomers of C15H12O3 (computed, gas phase, 298.15 K, ±1.2 kJ/mol)

| isomer | enthalpy above the lowest of these (kJ/mol) |
| --- | --- |
| O=C(O)c1cccc(/C=C/Oc2ccccc2)c1 | 2.8 |
| O=C(O)c1cccc(/C=C\Oc2ccccc2)c1 | 0.0 |